Effects of one substituent (computed, gas phase, 298.15 K, ±2 kJ/mol):

Bond dissociation enthalpy:

substituent: molecule; product; bond dissociation enthalpy (kJ/mol)
chloro: CC(=O)CNC(=O)NCCl; CC(=O)CNC(=O)N[CH]Cl + [H]; 400.5
carbamoyl: CC(=O)CNC(=O)NCC(N)=O; CC(=O)CNC(=O)N[CH]C(N)=O + [H]; 353.1
nitro: CC(=O)CNC(=O)NC[N+](=O)[O-]; CC(=O)CNC(=O)N[CH][N+](=O)[O-] + [H]; 366.1
hydroxymethyl: CC(=O)CNC(=O)NCCO; CC(=O)CNC(=O)N[CH]CO + [H]; 389.5
cyclopropyl: CC(=O)CNC(=O)NCC1CC1; CC(=O)CNC(=O)N[CH]C1CC1 + [H]; 388.0
acetyl: CC(=O)CNC(=O)NCC(C)=O; CC(=O)[CH]NC(=O)NCC(C)=O + [H]; 334.0
amino: CC(=O)CNC(=O)NCN; CC(=O)CNC(=O)N[CH]N + [H]; 382.9
bromo: CC(=O)CNC(=O)NCBr; CC(=O)CNC(=O)N[CH]Br + [H]; 404.6
ethynyl: C#CCNC(=O)NCC(C)=O; C#C[CH]NC(=O)NCC(C)=O + [H]; 342.6
fluoro: CC(=O)CNC(=O)NCF; CC(=O)CNC(=O)N[CH]F + [H]; 416.3
tert-butyl: CC(=O)CNC(=O)NCC(C)(C)C; CC(=O)CNC(=O)N[CH]C(C)(C)C + [H]; 395.0
phenyl: CC(=O)CNC(=O)NCc1ccccc1; CC(=O)CNC(=O)N[CH]c1ccccc1 + [H]; 346.5
acetamido: CC(=O)CNC(=O)NCNC(C)=O; CC(=O)CNC(=O)N[CH]NC(C)=O + [H]; 392.7
H: CNC(=O)NCC(C)=O; [CH2]NC(=O)NCC(C)=O + [H]; 392.2
aminomethyl: CC(=O)CNC(=O)NCCN; CC(=O)CNC(=O)N[CH]CN + [H]; 386.9
trifluoromethyl: CC(=O)CNC(=O)NCC(F)(F)F; CC(=O)CNC(=O)N[CH]C(F)(F)F + [H]; 395.1
methoxy: COCNC(=O)NCC(C)=O; CO[CH]NC(=O)NCC(C)=O + [H]; 396.9
methyl: CCNC(=O)NCC(C)=O; C[CH]NC(=O)NCC(C)=O + [H]; 389.3
benzyl: CC(=O)CNC(=O)NCCc1ccccc1; CC(=O)CNC(=O)N[CH]Cc1ccccc1 + [H]; 396.1
formyl: CC(=O)CNC(=O)NCC=O; CC(=O)CNC(=O)N[CH]C=O + [H]; 327.5
acetoxy: CC(=O)CNC(=O)NCOC(C)=O; CC(=O)CNC(=O)N[CH]OC(C)=O + [H]; 409.0
methoxycarbonyl: COC(=O)CNC(=O)NCC(C)=O; COC(=O)[CH]NC(=O)NCC(C)=O + [H]; 347.5
cyano: CC(=O)CNC(=O)NCC#N; CC(=O)CNC(=O)N[CH]C#N + [H]; 353.2
methylthio: CSCNC(=O)NCC(C)=O; CS[CH]NC(=O)NCC(C)=O + [H]; 386.1
methylsulfonyl: CC(=O)CNC(=O)NCS(C)(=O)=O; CC(=O)CNC(=O)N[CH]S(C)(=O)=O + [H]; 391.1
dimethylamino: CC(=O)CNC(=O)NCN(C)C; CC(=O)CNC(=O)N[CH]N(C)C + [H]; 386.2
mercapto: CC(=O)CNC(=O)NCS; CC(=O)CNC(=O)N[CH]S + [H]; 383.9
carboxy: CC(=O)CNC(=O)NCC(=O)O; CC(=O)CNC(=O)N[CH]C(=O)O + [H]; 345.7
hydroxy: CC(=O)CNC(=O)NCO; CC(=O)CNC(=O)N[CH]O + [H]; 396.4
ethyl: CCCNC(=O)NCC(C)=O; CC[CH]NC(=O)NCC(C)=O + [H]; 389.3
isopropyl: CC(=O)CNC(=O)NCC(C)C; CC(=O)CNC(=O)N[CH]C(C)C + [H]; 394.6
vinyl: C=CCNC(=O)NCC(C)=O; C=C[CH]NC(=O)NCC(C)=O + [H]; 329.4

hydroxymethyl: COCNC(=O)NCCO; COCNC([NH])=O + [CH2]CO; 389.1
hydroxy: COCNC(=O)NCO; COCNC([NH])=O + [CH2]O; 397.1
carboxy: COCNC(=O)NCC(=O)O; COCNC([NH])=O + [CH2]C(=O)O; 371.0
fluoro: COCNC(=O)NCF; COCNC([NH])=O + [CH2]F; 410.5
tert-butyl: COCNC(=O)NCC(C)(C)C; COCNC([NH])=O + [CH2]C(C)(C)C; 392.3
nitro: COCNC(=O)NC[N+](=O)[O-]; COCNC([NH])=O + [CH2][N+](=O)[O-]; 397.9
ethyl: CCCNC(=O)NCOC; [CH2]CC + COCNC([NH])=O; 387.2
carbamoyl: COCNC(=O)NCC(N)=O; COCNC([NH])=O + [CH2]C(N)=O; 376.6
H: CNC(=O)NCOC; [CH3] + COCNC([NH])=O; 380.2
chloro: COCNC(=O)NCCl; COCNC([NH])=O + [CH2]Cl; 382.3
acetoxy: COCNC(=O)NCOC(C)=O; COCNC([NH])=O + [CH2]OC(C)=O; 401.8
dimethylamino: COCNC(=O)NCN(C)C; COCNC([NH])=O + [CH2]N(C)C; 368.0
methyl: CCNC(=O)NCOC; [CH2]C + COCNC([NH])=O; 384.9
methylthio: COCNC(=O)NCSC; COCNC([NH])=O + [CH2]SC; 359.0
methylsulfonyl: COCNC(=O)NCS(C)(=O)=O; COCNC([NH])=O + [CH2]S(C)(=O)=O; 405.2
benzyl: COCNC(=O)NCCc1ccccc1; COCNC([NH])=O + [CH2]Cc1ccccc1; 393.3
cyano: COCNC(=O)NCC#N; COCNC([NH])=O + [CH2]C#N; 344.6
acetamido: COCNC(=O)NCNC(C)=O; COCNC([NH])=O + [CH2]NC(C)=O; 380.4
methoxy: COCNC(=O)NCOC; [CH2]OC + COCNC([NH])=O; 386.9
acetyl: COCNC(=O)NCC(C)=O; COCNC([NH])=O + [CH2]C(C)=O; 362.6
vinyl: C=CCNC(=O)NCOC; [CH2]C=C + COCNC([NH])=O; 322.3
ethynyl: C#CCNC(=O)NCOC; C#C[CH2] + COCNC([NH])=O; 329.2
phenyl: COCNC(=O)NCc1ccccc1; COCNC([NH])=O + [CH2]c1ccccc1; 332.7
methoxycarbonyl: COCNC(=O)NCC(=O)OC; COCNC([NH])=O + [CH2]C(=O)OC; 368.9
amino: COCNC(=O)NCN; COCNC([NH])=O + [CH2]N; 372.8
cyclopropyl: COCNC(=O)NCC1CC1; COCNC([NH])=O + [CH2]C1CC1; 375.0
mercapto: COCNC(=O)NCS; COCNC([NH])=O + [CH2]S; 366.7
isopropyl: COCNC(=O)NCC(C)C; COCNC([NH])=O + [CH2]C(C)C; 386.9
trifluoromethyl: COCNC(=O)NCC(F)(F)F; COCNC([NH])=O + [CH2]C(F)(F)F; 392.2
formyl: COCNC(=O)NCC=O; COCNC([NH])=O + [CH2]C=O; 357.8
bromo: COCNC(=O)NCBr; COCNC([NH])=O + [CH2]Br; 387.4
aminomethyl: COCNC(=O)NCCN; COCNC([NH])=O + [CH2]CN; 393.3

Hydrogenation of the C#C bond to C=C with [H][H]:

substituent: molecule; product; reaction enthalpy (kJ/mol)
mercapto: OCCC#CCS; OCCC=CCS; -169.8
vinyl: C=CCC#CCCO; C=CCC=CCCO; -161.5
methoxycarbonyl: COC(=O)CC#CCCO; COC(=O)CC=CCCO; -166.8
carboxy: O=C(O)CC#CCCO; O=C(O)CC=CCCO; -167.3
H: CC#CCCO; CC=CCCO; -160.6
carbamoyl: NC(=O)CC#CCCO; NC(=O)CC=CCCO; -163.2
methyl: CCC#CCCO; CCC=CCCO; -161.3
methoxy: COCC#CCCO; COCC=CCCO; -170.1
bromo: OCCC#CCBr; OCCC=CCBr; -173.6
aminomethyl: NCCC#CCCO; NCCC=CCCO; -158.6